Calculated vibrations (isolated molecules, harmonic)

CN(CC1CC1)C(=O)Cc1ccccc1, C13H17NO

Frequencies (harmonic, cm-1): 46, 51, 56, 77, 89, 110, 141, 174, 209, 256, 280, 328, 355, 383, 411, 443, 467, 476, 530, 617, 637, 709, 727, 743, 781, 799, 814, 850, 853, 866, 920, 932, 954, 961, 993, 1008, 1012, 1014, 1020, 1051, 1052, 1082, 1098, 1122, 1142, 1147, 1164, 1174, 1201, 1202, 1221, 1229, 1232, 1296, 1306, 1312, 1340, 1366, 1372, 1427, 1440, 1470, 1475, 1488, 1492, 1496, 1503, 1519, 1532, 1537, 1630, 1652, 1706, 3010, 3034, 3068, 3095, 3119, 3140, 3147, 3150, 3163, 3168, 3170, 3179, 3187, 3197, 3208, 3229, 3244
Zero-point energy: 173.1 kcal/mol
Entropy at 298.15 K (vibrations below 60 cm^-1 counted as 60): 504.2 J/(mol K)
Rotational constants (GHz): 0.804, 0.532, 0.391

CN(CC1CCC1)C(=O)CC1CCC1, C12H21NO

Frequencies (harmonic, cm-1): 31, 37, 51, 65, 91, 106, 120, 135, 154, 193, 223, 267, 303, 341, 373, 431, 441, 526, 583, 616, 634, 655, 766, 775, 787, 800, 830, 890, 900, 913, 916, 936, 940, 965, 966, 977, 990, 1008, 1058, 1078, 1114, 1125, 1132, 1143, 1156, 1173, 1202, 1205, 1222, 1226, 1254, 1257, 1261, 1264, 1267, 1269, 1278, 1283, 1294, 1295, 1320, 1348, 1363, 1401, 1414, 1450, 1460, 1476, 1483, 1485, 1488, 1491, 1493, 1506, 1518, 1520, 1534, 1714, 3017, 3019, 3028, 3038, 3046, 3048, 3055, 3056, 3063, 3066, 3068, 3080, 3099, 3108, 3112, 3118, 3124, 3125, 3134, 3141, 3145
Zero-point energy: 197.9 kcal/mol
Entropy at 298.15 K (vibrations below 60 cm^-1 counted as 60): 519.3 J/(mol K)
Rotational constants (GHz): 1.601, 0.291, 0.274

CN(CC1CCC1)C(=O)CCl, C8H14ClNO

Frequencies (harmonic, cm-1): 31, 46, 71, 100, 122, 139, 168, 195, 251, 322, 352, 398, 441, 506, 572, 632, 676, 758, 776, 799, 810, 892, 915, 939, 947, 970, 981, 1018, 1079, 1116, 1132, 1146, 1153, 1206, 1210, 1240, 1262, 1264, 1268, 1284, 1285, 1294, 1337, 1363, 1412, 1454, 1477, 1484, 1486, 1493, 1494, 1502, 1520, 1539, 1720, 3035, 3039, 3046, 3054, 3066, 3069, 3104, 3105, 3114, 3122, 3128, 3135, 3164, 3190
Zero-point energy: 135.0 kcal/mol
Entropy at 298.15 K (vibrations below 60 cm^-1 counted as 60): 459.0 J/(mol K)
Rotational constants (GHz): 1.589, 0.531, 0.507

CN(CC1CCC1)C(=O)Cc1cccs1, C12H17NOS

Frequencies (harmonic, cm-1): 43, 47, 56, 59, 79, 99, 117, 151, 169, 218, 249, 256, 320, 369, 399, 449, 461, 487, 542, 579, 626, 635, 676, 706, 760, 762, 777, 800, 809, 862, 869, 886, 916, 922, 940, 946, 972, 987, 1009, 1057, 1064, 1093, 1118, 1125, 1140, 1157, 1180, 1202, 1218, 1245, 1258, 1262, 1273, 1276, 1282, 1300, 1314, 1331, 1359, 1391, 1406, 1442, 1468, 1475, 1481, 1484, 1490, 1499, 1503, 1517, 1532, 1574, 1710, 3021, 3037, 3044, 3047, 3067, 3069, 3069, 3109, 3113, 3116, 3117, 3123, 3132, 3159, 3208, 3223, 3256
Zero-point energy: 170.3 kcal/mol
Entropy at 298.15 K (vibrations below 60 cm^-1 counted as 60): 522.4 J/(mol K)
Rotational constants (GHz): 0.609, 0.518, 0.339

CN(C[C@H]1CO1)C(=O)CC#N, C7H10N2O2

Frequencies (harmonic, cm-1): 36, 57, 76, 90, 126, 137, 171, 265, 294, 336, 362, 391, 441, 474, 540, 581, 701, 782, 791, 874, 934, 952, 963, 967, 1035, 1104, 1118, 1156, 1164, 1167, 1182, 1227, 1260, 1283, 1306, 1336, 1371, 1451, 1458, 1465, 1468, 1495, 1513, 1536, 1541, 1729, 2299, 3048, 3064, 3076, 3116, 3127, 3130, 3147, 3156, 3168, 3213
Zero-point energy: 106.1 kcal/mol
Entropy at 298.15 K (vibrations below 60 cm^-1 counted as 60): 448.9 J/(mol K)
Rotational constants (GHz): 2.542, 0.595, 0.527